**Reaction enthalpies from bond strengths, computed (isolated molecules, 298.15 K, bond dissociation enthalpies in kJ/mol, ±2 kJ/mol)**

CC(C)COC(=O)C(N)Br + O → CC(C)COC(=O)O + NCBr: ΔH -4.3 kJ/mol
  broken: C-C in CC(C)COC(=O)C(N)Br 373.7, O-H in O 496.4
  formed: C-O in CC(C)COC(=O)O 466.9, C-H in NCBr 407.5